# Calculated reaction enthalpies from bond strengths (gas phase, 298.15 K, bond dissociation enthalpies in kcal/mol, machine-learned potential, ±0.5 kcal/mol)

COC(=O)C1CCC(N)NC1 + hydrogen, [H][H] → methyl formate, COC=O + NC1CCCCN1: ΔH -1.7 kcal/mol
  broken: C-C in COC(=O)C1CCC(N)NC1 93.8, H-H in hydrogen, [H][H] 104.1
  formed: C-H in methyl formate, COC=O 99.4, C-H in NC1CCCCN1 100.2